**Tautomeric equilibria (calculated, gas phase, 298.15 K, from a machine-learned potential, ±3 kJ/mol)**

{"tautomer_a": "CN(C)C=C(O)Nc1cccc(S(C)(=O)=O)c1", "tautomer_b": "CN(C)CC(=O)Nc1cccc(S(C)(=O)=O)c1", "delta_h_a_to_b_kj_per_mol": -97, "delta_g_a_to_b_kj_per_mol": -95, "b_at_equilibrium": ">99"}
{"tautomer_a": "CN(C)CC(O)=Nc1cccc(S(C)(=O)=O)c1", "tautomer_b": "CN(C)CC(=O)Nc1cccc(S(C)(=O)=O)c1", "delta_h_a_to_b_kj_per_mol": -53, "delta_g_a_to_b_kj_per_mol": -53, "b_at_equilibrium": ">99"}
{"tautomer_a": "CN(C)C=C(O)Nc1cccc([N+](=O)[O-])c1", "tautomer_b": "CN(C)CC(=O)Nc1cccc([N+](=O)[O-])c1", "delta_h_a_to_b_kj_per_mol": -96, "delta_g_a_to_b_kj_per_mol": -94, "b_at_equilibrium": ">99"}
{"tautomer_a": "CN(C)CC(O)=Nc1cccc([N+](=O)[O-])c1", "tautomer_b": "CN(C)CC(=O)Nc1cccc([N+](=O)[O-])c1", "delta_h_a_to_b_kj_per_mol": -51, "delta_g_a_to_b_kj_per_mol": -52, "b_at_equilibrium": ">99"}
{"tautomer_a": "CN(C)c1cccc(NC(O)=CBr)c1", "tautomer_b": "CN(C)c1cccc(NC(=O)CBr)c1", "delta_h_a_to_b_kj_per_mol": -97, "delta_g_a_to_b_kj_per_mol": -98, "b_at_equilibrium": ">99"}
{"tautomer_a": "CN(C)c1cccc(N=C(O)CBr)c1", "tautomer_b": "CN(C)c1cccc(NC(=O)CBr)c1", "delta_h_a_to_b_kj_per_mol": -54, "delta_g_a_to_b_kj_per_mol": -55, "b_at_equilibrium": ">99"}
{"tautomer_a": "CN(C)c1cccc(N=C(O)CC#N)c1", "tautomer_b": "CN(C)c1cccc(NC(=O)CC#N)c1", "delta_h_a_to_b_kj_per_mol": -51, "delta_g_a_to_b_kj_per_mol": -53, "b_at_equilibrium": ">99"}
{"tautomer_a": "CN(C)c1cccc(NC(O)=CC#N)c1", "tautomer_b": "CN(C)c1cccc(NC(=O)CC#N)c1", "delta_h_a_to_b_kj_per_mol": -63, "delta_g_a_to_b_kj_per_mol": -63, "b_at_equilibrium": ">99"}